Geometry, computed (isolated molecules, Å, at the energy minimum)

23
C6H11BrClN3O
H -0.676 0.163 2.807
C -1.039 0.540 -0.314
H -1.256 -1.437 0.002
H 2.522 0.810 0.983
H 2.926 0.136 -1.336
H 0.346 1.692 1.006
C -0.339 0.426 -1.655
H -2.277 -1.279 2.004
N -1.119 0.533 1.980
H 1.332 -0.220 -2.781
Br 3.227 -1.549 0.947
N -1.855 -0.619 0.048
C -0.172 0.733 0.934
O 0.812 -0.330 0.997
H -1.713 1.401 -0.367
C -2.187 -0.353 1.441
C 2.040 -0.024 0.473
N 2.008 0.221 -0.930
Cl 0.727 -2.127 -1.599
H -1.041 -0.016 -2.362
H -0.113 1.436 -2.005
C 0.981 -0.322 -1.758
H -3.134 0.184 1.486

Structure: Cl[C@H]1C[C@H]2NCN[C@H]2O[C@@H](Br)N1